Vibrations, computed (gas phase, harmonic)

C#C[C@H]1NC[C@H]1CO, C6H9NO

Frequencies (harmonic, cm-1): 100, 135, 176, 216, 238, 345, 414, 435, 517, 573, 645, 666, 677, 822, 852, 892, 998, 1004, 1024, 1034, 1086, 1109, 1140, 1169, 1186, 1258, 1264, 1327, 1349, 1364, 1388, 1410, 1433, 1511, 1524, 2166, 3023, 3025, 3030, 3088, 3093, 3117, 3458, 3540, 3810
Zero-point energy: 89.5 kcal/mol
Entropy at 298.15 K (vibrations below 60 cm^-1 counted as 60): 365.0 J/(mol K)
Rotational constants (GHz): 2.557, 2.136, 1.292

C#C[C@H]1NC[C@@H]1CO, C6H9NO

Frequencies (harmonic, cm-1): 82, 121, 143, 186, 236, 282, 303, 485, 519, 578, 636, 639, 663, 802, 843, 930, 972, 1002, 1020, 1081, 1100, 1108, 1148, 1171, 1201, 1248, 1259, 1299, 1318, 1368, 1388, 1416, 1458, 1520, 1526, 2171, 3005, 3042, 3045, 3046, 3096, 3112, 3464, 3527, 3865
Zero-point energy: 89.2 kcal/mol
Entropy at 298.15 K (vibrations below 60 cm^-1 counted as 60): 374.3 J/(mol K)
Rotational constants (GHz): 3.177, 1.506, 1.181

C#C[C@H]1NC[C@]2(C(F)(F)F)NCCC[C@]12N, C10H14F3N3

Frequencies (harmonic, cm-1): 52, 81, 95, 117, 160, 188, 225, 247, 289, 294, 309, 320, 325, 349, 376, 400, 428, 459, 491, 524, 547, 563, 592, 601, 643, 646, 666, 729, 742, 745, 795, 852, 875, 894, 915, 926, 963, 1010, 1017, 1048, 1072, 1085, 1127, 1128, 1140, 1166, 1175, 1185, 1205, 1219, 1227, 1263, 1280, 1310, 1313, 1326, 1348, 1372, 1376, 1390, 1393, 1407, 1488, 1494, 1497, 1506, 1513, 1524, 1666, 2174, 3003, 3031, 3048, 3064, 3074, 3083, 3090, 3099, 3134, 3460, 3491, 3529, 3557, 3577
Zero-point energy: 153.1 kcal/mol
Entropy at 298.15 K (vibrations below 60 cm^-1 counted as 60): 488.3 J/(mol K)
Rotational constants (GHz): 0.859, 0.485, 0.420

C#C[C@H]1NC[C@]2(C(F)(F)F)NCCC[C@@]12N, C10H14F3N3

Frequencies (harmonic, cm-1): 59, 101, 114, 151, 178, 210, 231, 260, 279, 318, 323, 345, 348, 383, 398, 426, 443, 474, 486, 521, 538, 572, 579, 615, 643, 669, 675, 709, 731, 773, 801, 834, 865, 896, 902, 934, 970, 985, 990, 1015, 1076, 1092, 1105, 1116, 1131, 1161, 1166, 1191, 1209, 1218, 1229, 1237, 1270, 1293, 1303, 1317, 1323, 1361, 1376, 1382, 1397, 1406, 1459, 1486, 1496, 1506, 1528, 1533, 1680, 2171, 3027, 3044, 3056, 3068, 3075, 3089, 3102, 3119, 3140, 3462, 3496, 3549, 3577, 3582
Zero-point energy: 153.5 kcal/mol
Entropy at 298.15 K (vibrations below 60 cm^-1 counted as 60): 476.5 J/(mol K)
Rotational constants (GHz): 0.706, 0.623, 0.516

C#C[C@H]1NC[C@@]2(C(F)(F)F)NCCC[C@]12N, C10H14F3N3

Frequencies (harmonic, cm-1): 59, 103, 106, 142, 181, 209, 244, 259, 274, 289, 316, 340, 353, 372, 394, 402, 421, 469, 501, 522, 546, 565, 599, 608, 644, 665, 668, 718, 761, 777, 797, 830, 861, 888, 894, 911, 975, 993, 1005, 1028, 1081, 1092, 1100, 1107, 1140, 1161, 1182, 1193, 1198, 1220, 1228, 1242, 1262, 1295, 1307, 1320, 1324, 1366, 1380, 1382, 1395, 1402, 1482, 1487, 1496, 1510, 1518, 1536, 1621, 2175, 3035, 3047, 3055, 3062, 3071, 3087, 3097, 3120, 3127, 3460, 3510, 3546, 3552, 3609
Zero-point energy: 153.3 kcal/mol
Entropy at 298.15 K (vibrations below 60 cm^-1 counted as 60): 479.4 J/(mol K)
Rotational constants (GHz): 0.814, 0.532, 0.430

C#C[C@H]1NC[C@]2(O)CNCO[C@]23CN[C@@H](B(O)O)C[C@@H]13, C12H20BN3O4

Frequencies (harmonic, cm-1): 31, 56, 82, 92, 117, 146, 178, 193, 209, 229, 247, 262, 289, 302, 356, 372, 375, 384, 419, 426, 438, 444, 458, 476, 503, 504, 510, 536, 553, 577, 596, 630, 637, 645, 657, 688, 708, 734, 744, 776, 803, 854, 893, 900, 903, 926, 951, 954, 972, 983, 1002, 1007, 1030, 1044, 1064, 1092, 1101, 1112, 1134, 1138, 1149, 1158, 1168, 1181, 1202, 1220, 1230, 1246, 1257, 1287, 1302, 1315, 1318, 1331, 1341, 1356, 1361, 1370, 1378, 1390, 1405, 1410, 1415, 1431, 1442, 1483, 1493, 1500, 1507, 1512, 1516, 1529, 1553, 2161, 2846, 2943, 3004, 3014, 3041, 3058, 3062, 3083, 3096, 3108, 3114, 3125, 3143, 3462, 3543, 3560, 3561, 3749, 3870, 3874
Zero-point energy: 212.5 kcal/mol
Entropy at 298.15 K (vibrations below 60 cm^-1 counted as 60): 553.5 J/(mol K)
Rotational constants (GHz): 0.545, 0.278, 0.228